**Geometry and vibrations (computed, gas phase, Å, at the energy minimum)**

CC(=O)[C@H]1CC[C@H](c2ccc(C#N)cc2)CC1, C15H17NO

34
CC(=O)[C@H]1CC[C@H](c2ccc(C#N)cc2)CC1
C 2.3837 -3.7524 -2.2439
C 1.2369 -3.5412 -1.2893
O 0.4762 -4.4379 -0.9961
C 1.0633 -2.1400 -0.7334
C 0.2032 -1.3265 -1.7114
C -0.0221 0.0901 -1.1969
C -0.6627 0.0797 0.1938
C -0.9257 1.4738 0.7004
C 0.1216 2.3770 0.9043
C -0.1210 3.6607 1.3666
C -1.4307 4.0644 1.6360
C -1.6860 5.3926 2.1127
N -1.8883 6.4663 2.4971
C -2.4870 3.1758 1.4402
C -2.2268 1.8937 0.9760
C 0.1991 -0.7329 1.1645
C 0.4247 -2.1495 0.6501
H 2.3969 -2.9740 -3.0068
H 3.3222 -3.6766 -1.6925
H 2.3111 -4.7315 -2.7064
H 2.0506 -1.6671 -0.6797
H -0.7588 -1.8339 -1.8259
H 0.6705 -1.2951 -2.6973
H 0.9363 0.6157 -1.1481
H -0.6544 0.6474 -1.8902
H -1.6300 -0.4266 0.1078
H 1.1404 2.0770 0.6997
H 0.6931 4.3539 1.5205
H -3.4986 3.4910 1.6504
H -3.0483 1.2061 0.8243
H -0.2781 -0.7578 2.1454
H 1.1623 -0.2294 1.2945
H 1.0517 -2.7098 1.3453
H -0.5254 -2.6831 0.5883

Frequencies (harmonic, cm-1): 28, 37, 41, 57, 118, 122, 133, 169, 184, 203, 233, 268, 304, 341, 366, 408, 448, 455, 474, 492, 530, 552, 567, 591, 612, 656, 745, 747, 794, 802, 849, 852, 854, 896, 911, 913, 958, 974, 983, 990, 1022, 1039, 1041, 1055, 1076, 1117, 1120, 1141, 1164, 1194, 1199, 1222, 1229, 1245, 1266, 1285, 1309, 1318, 1331, 1337, 1346, 1362, 1373, 1378, 1391, 1402, 1415, 1448, 1472, 1484, 1486, 1492, 1496, 1506, 1547, 1610, 1659, 1771, 2280, 3009, 3012, 3020, 3027, 3028, 3042, 3046, 3074, 3078, 3081, 3094, 3111, 3163, 3181, 3183, 3207, 3208
Zero-point energy: 179.9 kcal/mol
Entropy at 298.15 K (vibrations below 60 cm^-1 counted as 60): 529.3 J/(mol K)
Rotational constants (GHz): 1.959, 0.164, 0.161

CC(=O)[C@H]1CC[C@H](c2ccc(Cl)cc2)CC1, C14H17ClO

33
CC(=O)[C@H]1CC[C@H](c2ccc(Cl)cc2)CC1
C -3.3724 0.4330 3.3912
C -3.2257 0.1879 1.9120
O -4.1772 0.2159 1.1619
C -1.8208 -0.0630 1.3961
C -1.8131 -1.0496 0.2337
C -0.4095 -1.2279 -0.3322
C 0.1854 0.1102 -0.7796
C 1.5569 -0.0556 -1.3825
C 1.7841 0.2432 -2.7246
C 3.0417 0.0919 -3.3002
C 4.0892 -0.3665 -2.5166
Cl 5.6625 -0.5582 -3.2166
C 3.8959 -0.6737 -1.1759
C 2.6327 -0.5170 -0.6204
C 0.1837 1.0986 0.3893
C -1.2184 1.2800 0.9586
H -3.1305 -0.4844 3.9298
H -4.3882 0.7371 3.6228
H -2.6650 1.1939 3.7226
H -1.2132 -0.4581 2.2177
H -2.2158 -2.0106 0.5584
H -2.4852 -0.6734 -0.5398
H -0.4263 -1.9220 -1.1738
H 0.2431 -1.6697 0.4278
H -0.4690 0.5186 -1.5575
H 0.9650 0.6018 -3.3345
H 3.2091 0.3274 -4.3406
H 4.7244 -1.0291 -0.5814
H 2.4903 -0.7603 0.4244
H 0.5841 2.0594 0.0615
H 0.8499 0.7284 1.1747
H -1.8724 1.7128 0.1964
H -1.1952 1.9792 1.7972

Frequencies (harmonic, cm-1): 26, 34, 40, 56, 131, 134, 146, 188, 207, 230, 237, 310, 342, 363, 369, 415, 446, 454, 480, 509, 536, 592, 611, 642, 709, 733, 787, 801, 839, 841, 850, 896, 910, 913, 956, 965, 980, 981, 1023, 1034, 1040, 1054, 1076, 1113, 1118, 1121, 1139, 1164, 1193, 1198, 1226, 1245, 1264, 1285, 1304, 1319, 1324, 1336, 1346, 1358, 1373, 1378, 1390, 1400, 1413, 1443, 1472, 1484, 1486, 1492, 1496, 1506, 1531, 1620, 1646, 1771, 3008, 3013, 3018, 3025, 3027, 3040, 3043, 3072, 3076, 3080, 3092, 3108, 3162, 3177, 3178, 3210, 3211
Zero-point energy: 175.0 kcal/mol
Entropy at 298.15 K (vibrations below 60 cm^-1 counted as 60): 518.5 J/(mol K)
Rotational constants (GHz): 1.972, 0.155, 0.152

CC(=O)[C@H]1CC[C@@H](c2ccccc2)CC1, C14H18O

33
CC(=O)[C@H]1CC[C@@H](c2ccccc2)CC1
C 0.7586 -2.7422 2.7594
C 1.5093 -1.6946 1.9714
O 1.9943 -0.7321 2.5268
C 1.6461 -1.9159 0.4710
C 0.2979 -2.2366 -0.1863
C -0.6155 -1.0161 -0.1992
C 0.0432 0.1594 -0.9282
C -0.8638 1.3634 -0.9757
C -1.2556 2.0143 0.1974
C -2.0945 3.1208 0.1523
C -2.5583 3.5992 -1.0696
C -2.1766 2.9613 -2.2430
C -1.3364 1.8524 -2.1922
C 1.3960 0.4875 -0.2900
C 2.3112 -0.7329 -0.2269
H 1.0206 -3.7480 2.4327
H 0.9753 -2.6177 3.8157
H -0.3133 -2.6170 2.6006
H 2.2870 -2.8007 0.3775
H -0.1884 -3.0764 0.3109
H 0.4880 -2.5510 -1.2158
H -0.8492 -0.7137 0.8274
H -1.5653 -1.2591 -0.6782
H 0.2249 -0.1583 -1.9615
H -0.8991 1.6575 1.1553
H -2.3846 3.6117 1.0708
H -3.2087 4.4616 -1.1047
H -2.5295 3.3253 -3.1979
H -1.0408 1.3604 -3.1103
H 1.8791 1.2858 -0.8560
H 1.2382 0.8663 0.7206
H 2.5748 -1.0418 -1.2422
H 3.2351 -0.4730 0.2878

Frequencies (harmonic, cm-1): 36, 46, 55, 99, 142, 156, 181, 248, 284, 292, 309, 371, 390, 411, 444, 472, 503, 537, 559, 624, 628, 673, 712, 759, 770, 797, 815, 858, 866, 910, 917, 937, 951, 978, 987, 1000, 1004, 1016, 1026, 1052, 1060, 1090, 1093, 1109, 1128, 1171, 1172, 1200, 1206, 1212, 1214, 1244, 1292, 1308, 1327, 1336, 1345, 1358, 1368, 1378, 1382, 1392, 1399, 1411, 1472, 1481, 1486, 1487, 1490, 1501, 1506, 1533, 1631, 1652, 1762, 3000, 3004, 3016, 3030, 3036, 3043, 3047, 3074, 3085, 3095, 3102, 3115, 3161, 3168, 3171, 3184, 3194, 3206
Zero-point energy: 181.2 kcal/mol
Entropy at 298.15 K (vibrations below 60 cm^-1 counted as 60): 484.1 J/(mol K)
Rotational constants (GHz): 1.361, 0.317, 0.300